**Calculated reaction energies (gas phase, 298.15 K, machine-learned potential, ±0.8 kcal/mol)**

reaction: type; ΔH (kcal/mol); Gibbs energy of reaction (kcal/mol)
- C=CC(CC(C=C)N(C)C)C1CCC1 + [H][H] (hydrogen) ⇌ C=CC(CC(C=C)N(C)C)C(C)CC: opening of the four-membered ring with hydrogen; -32.6; -25.0
- C=CC(CC(C=C)N(C)C)C1CCC1 + [H][H] (hydrogen) ⇌ C=CC(CCCC)CC(C=C)N(C)C: opening of the four-membered ring with hydrogen; -31.7; -23.8
- C=CC(CC(C=C)N(C)C)C1CCC1 + Br (hydrogen bromide) ⇌ C=CC(CC(C(C)Br)C1CCC1)N(C)C: addition of hydrogen bromide to the C=C bond; -18.4; -6.4
- C=CC(CC(C=C)N(C)C)C1CCC1 + [H][H] (hydrogen) ⇌ C=CC(CC(CC)C1CCC1)N(C)C: hydrogenation of the C=C bond; -28.0; -18.8
- COCNS(=O)(=O)c1cccc(F)c1 + ClCl (chlorine) ⇌ COCNS(=O)(=O)c1cccc(F)c1Cl + Cl (hydrogen chloride): chlorination of the aromatic ring; -23.9; -23.3
- COCNS(=O)(=O)c1cccc(F)c1 + O[N+](=O)[O-] (nitric acid) ⇌ COCNS(=O)(=O)c1cc(F)cc([N+](=O)[O-])c1 + O (water): nitration of the aromatic ring with nitric acid; -27.3; -25.9
- COCNS(=O)(=O)c1cccc(F)c1 + ClCl (chlorine) ⇌ COCNS(=O)(=O)c1cc(F)ccc1Cl + Cl (hydrogen chloride): chlorination of the aromatic ring; -26.2; -25.2
- COCNS(=O)(=O)c1cccc(F)c1 + ClCl (chlorine) ⇌ COC(Cl)NS(=O)(=O)c1cccc(F)c1 + Cl (hydrogen chloride): chlorination of a saturated carbon; -30.9; -30.2